Calculated geometry (isolated molecules, Å, at the energy minimum)

23
C9H12O2
C -1.229 0.019 0.306
H 0.894 3.480 -0.009
O 0.970 0.944 0.357
O 0.169 -1.791 -1.186
C 0.144 3.463 -0.785
C -0.592 2.151 -0.938
C -0.638 -1.200 0.980
C 0.182 -2.025 0.008
H 1.344 2.060 -1.984
C 0.990 -3.154 0.523
C 1.036 -3.525 1.805
H -1.945 0.520 0.963
H -0.001 -0.900 1.811
H 0.025 2.916 -2.928
H -0.434 4.364 -0.917
H -1.425 -1.839 1.386
C 0.416 2.611 -1.971
H 1.550 -3.684 -0.236
H -1.636 2.182 -1.213
H 0.480 -3.003 2.570
H 1.636 -4.367 2.119
H -1.768 -0.255 -0.601
C -0.168 1.034 -0.061

Structure: C=CC(=O)CCC(=O)C1CC1

30
C11H14N2O3
H -3.091 2.759 -0.750
C -0.728 0.998 0.949
C 3.070 -2.024 -0.356
H 2.735 -0.130 -2.254
H 5.071 -2.339 -0.209
H -5.449 0.787 1.114
N 4.318 -2.160 -0.847
H -5.249 2.058 0.063
H -1.164 -0.627 2.276
H 1.028 0.202 1.883
C 2.013 -1.683 -1.412
H 0.144 -0.632 -1.518
C -1.298 1.948 0.099
H -3.600 -0.514 1.962
H 0.404 -1.473 0.008
O 2.334 1.008 -0.705
C -1.580 0.119 1.611
H 1.611 -2.633 -1.767
C -2.671 2.018 -0.083
C -2.957 0.182 1.438
N -4.897 1.163 0.361
O 2.571 -1.040 -2.540
H 1.212 1.878 1.335
O 2.771 -2.192 0.814
C 0.769 0.912 1.094
C -3.520 1.134 0.588
H 4.499 -1.888 -1.795
H -0.657 2.644 -0.428
C 0.892 -0.882 -0.763
C 1.419 0.406 -0.170

Structure: NC(=O)[C@H](O)CC(=O)Cc1ccc(N)cc1

28
C11H14O3
C -0.563 -2.071 0.871
C -0.378 1.146 -1.074
H 1.663 2.117 -3.309
C 0.808 1.674 -2.835
H 0.728 -3.715 0.229
C 0.476 -3.181 1.144
H -1.107 -1.814 1.782
C -0.782 2.489 0.961
O -1.826 3.132 0.400
C 0.483 0.331 1.139
H -1.273 -2.217 0.059
H -0.511 0.818 -4.332
H 2.533 -2.214 1.110
H -1.574 0.585 0.530
H -1.855 4.005 0.810
O 0.772 1.757 -1.477
H 0.903 -1.108 -0.404
H -2.003 0.160 -2.119
C 1.508 -2.071 1.444
O -0.096 2.985 1.813
C -1.062 0.680 -2.148
C -0.615 1.091 0.395
H 0.258 -3.901 1.928
C -0.285 1.025 -3.301
H 0.246 0.335 2.205
H 1.426 0.867 1.024
H 1.508 -1.813 2.504
C 0.615 -1.093 0.650

Structure: O=C(O)[C@H](CC1CCC1)c1ccco1

23
C10H7N3O3
C -0.475 1.508 0.016
H 0.004 2.898 3.045
C 1.028 -2.071 -0.695
H 2.286 -1.499 -3.720
C -2.520 1.529 1.246
N 0.847 -3.107 0.362
N 1.301 -0.142 -2.543
O 1.367 -4.193 0.141
H 2.084 -3.388 -2.033
C 0.198 2.114 1.061
C 0.692 0.023 -1.368
O 0.206 -2.808 1.347
N 0.524 -0.889 -0.417
C -1.863 2.133 2.313
C -0.507 2.426 2.219
H -3.574 1.302 1.316
C 1.688 -2.404 -1.856
C -1.825 1.214 0.084
H -2.406 2.375 3.214
C 1.791 -1.355 -2.769
O 0.219 1.257 -1.171
H 1.251 2.334 0.964
H -2.316 0.745 -0.757

Structure: O=[N+]([O-])c1ccnc(Oc2ccccc2)n1